Computed vibrations (isolated molecules, harmonic):

C[S@](=O)CCC(N)=O, C4H9NO2S:

Frequencies (harmonic, cm-1): 60, 118, 128, 184, 201, 257, 302, 342, 432, 477, 537, 550, 628, 638, 696, 744, 788, 917, 935, 952, 1002, 1048, 1087, 1120, 1176, 1224, 1306, 1329, 1344, 1418, 1456, 1468, 1474, 1482, 1639, 1762, 3051, 3067, 3078, 3127, 3136, 3152, 3170, 3525, 3679
Zero-point energy: 360 kJ/mol
Entropy at 298.15 K (vibrations below 60 cm^-1 counted as 60): 392.6 J/(mol K)
Rotational constants (GHz): 2.657, 1.258, 1.226

COCC(CC=O)COC, C7H14O3:

Frequencies (harmonic, cm-1): 48, 73, 80, 92, 99, 138, 184, 198, 229, 238, 239, 307, 342, 384, 489, 596, 706, 756, 850, 921, 967, 975, 996, 1018, 1090, 1144, 1157, 1176, 1178, 1192, 1194, 1215, 1234, 1245, 1268, 1280, 1329, 1355, 1411, 1416, 1427, 1432, 1454, 1481, 1483, 1500, 1500, 1513, 1515, 1531, 1534, 1776, 2921, 2976, 2982, 2995, 2996, 3025, 3035, 3045, 3050, 3052, 3065, 3077, 3139, 3140
Zero-point energy: 547 kJ/mol
Entropy at 298.15 K (vibrations below 60 cm^-1 counted as 60): 461.9 J/(mol K)
Rotational constants (GHz): 1.372, 0.871, 0.586

CO/C(CC(=O)O)=N/CP(C)C, C7H14NO3P:

Frequencies (harmonic, cm-1): 22, 33, 52, 72, 96, 102, 177, 191, 199, 205, 218, 239, 263, 290, 298, 377, 416, 453, 520, 568, 624, 656, 681, 723, 730, 753, 780, 836, 871, 900, 916, 931, 964, 971, 1071, 1102, 1159, 1185, 1209, 1227, 1241, 1282, 1302, 1311, 1328, 1349, 1413, 1459, 1460, 1462, 1468, 1475, 1481, 1483, 1491, 1508, 1740, 1823, 3006, 3032, 3035, 3054, 3059, 3083, 3122, 3122, 3126, 3132, 3135, 3136, 3169, 3772
Zero-point energy: 557 kJ/mol
Entropy at 298.15 K (vibrations below 60 cm^-1 counted as 60): 512.0 J/(mol K)
Rotational constants (GHz): 1.022, 0.544, 0.422

CO/C(CC(=O)O)=N\CP(C)C, C7H14NO3P:

Frequencies (harmonic, cm-1): 32, 34, 58, 64, 92, 102, 165, 201, 206, 209, 218, 247, 275, 281, 347, 352, 428, 483, 541, 628, 641, 674, 691, 726, 738, 784, 830, 848, 907, 918, 944, 954, 969, 981, 1088, 1117, 1176, 1179, 1240, 1249, 1273, 1284, 1308, 1315, 1332, 1383, 1445, 1461, 1471, 1472, 1478, 1485, 1490, 1511, 1516, 1553, 1729, 1824, 3027, 3034, 3050, 3050, 3062, 3092, 3106, 3112, 3112, 3124, 3125, 3131, 3132, 3169
Zero-point energy: 558 kJ/mol
Entropy at 298.15 K (vibrations below 60 cm^-1 counted as 60): 510.0 J/(mol K)
Rotational constants (GHz): 1.017, 0.554, 0.413